Bonds broken and formed, calculated (isolated molecules, 298.15 K, bond dissociation enthalpies in kcal/mol, ±0.5 kcal/mol):

CCCNC(=O)CS + hydrogen chloride, Cl -> O=C(Cl)CS + CCCN; broken C-N in CCCNC(=O)CS 98.1, Cl-H in hydrogen chloride, Cl 103.0; formed C-Cl in O=C(Cl)CS 82.9, N-H in CCCN 99.4; ΔH 201.1 - 182.3 = 18.8 kcal/mol